Computed bond dissociation enthalpies of CC(C)C=[O+][O-] (isolated molecules, 298.15 K, some bonds left out, ±0.018 eV):

| bond | radicals formed | bond dissociation enthalpy (eV) |
| --- | --- | --- |
| C-C | [CH3] + C[CH]C=[O+][O-] | 2.362 |
| C-H | C[C](C)C=[O+][O-] + [H] | 2.724 |
| C-H | [CH2]C(C)C=[O+][O-] + [H] | 4.422 |
| C-H | CC(C)[C]=[O+][O-] + [H] | 4.644 |